# Effects of one substituent (computed, isolated molecules, 298.15 K, ±0.5 kcal/mol)

## Bond dissociation enthalpy

| substituent | molecule | product | bond dissociation enthalpy (kcal/mol) |
| --- | --- | --- | --- |
| 4-nitrophenyl | CC(Cl)c1ccc([N+](=O)[O-])cc1 | C[C](Cl)c1ccc([N+](=O)[O-])cc1 + [H] | 85.0 |
| formyl | CC(Cl)C=O | C[C](Cl)C=O + [H] | 85.2 |
| propynyl | CC#CC(C)Cl | CC#C[C](C)Cl + [H] | 85.7 |
| 4-aminophenyl | CC(Cl)c1ccc(N)cc1 | C[C](Cl)c1ccc(N)cc1 + [H] | 85.9 |
| 4-(trifluoromethyl)phenyl | CC(Cl)c1ccc(C(F)(F)F)cc1 | C[C](Cl)c1ccc(C(F)(F)F)cc1 + [H] | 85.9 |
| 4-pyridyl | CC(Cl)c1ccncc1 | C[C](Cl)c1ccncc1 + [H] | 86.0 |
| 4-methylphenyl | Cc1ccc(C(C)Cl)cc1 | C[C](Cl)c1ccc(C)cc1 + [H] | 86.1 |
| 4-methoxyphenyl | COc1ccc(C(C)Cl)cc1 | COc1ccc([C](C)Cl)cc1 + [H] | 86.2 |
| phenyl | CC(Cl)c1ccccc1 | C[C](Cl)c1ccccc1 + [H] | 86.3 |
| 4-fluorophenyl | CC(Cl)c1ccc(F)cc1 | C[C](Cl)c1ccc(F)cc1 + [H] | 86.4 |
| cyano | CC(Cl)C#N | C[C](Cl)C#N + [H] | 88.4 |
| carboxy | CC(Cl)C(=O)O | C[C](Cl)C(=O)O + [H] | 88.5 |
| dihydroxyboryl | CC(Cl)B(O)O | C[C](Cl)B(O)O + [H] | 88.6 |
| methylthio | CSC(C)Cl | CS[C](C)Cl + [H] | 91.8 |
| silyl | CC([SiH3])Cl | C[C]([SiH3])Cl + [H] | 91.9 |
| mercapto | CC(S)Cl | C[C](S)Cl + [H] | 92.2 |
| nitro | CC(Cl)[N+](=O)[O-] | C[C](Cl)[N+](=O)[O-] + [H] | 92.9 |
| dimethylphosphino | CC(Cl)P(C)C | C[C](Cl)P(C)C + [H] | 93.4 |
| cyclopropyl | CC(Cl)C1CC1 | C[C](Cl)C1CC1 + [H] | 94.9 |
| chloro | CC(Cl)Cl | C[C](Cl)Cl + [H] | 95.0 |
| chloromethyl | CC(Cl)CCl | C[C](Cl)CCl + [H] | 95.4 |
| bromo | CC(Cl)Br | C[C](Cl)Br + [H] | 95.5 |
| methoxy | COC(C)Cl | CO[C](C)Cl + [H] | 95.7 |
| phenoxy | CC(Cl)Oc1ccccc1 | C[C](Cl)Oc1ccccc1 + [H] | 95.8 |
| cyclobutyl | CC(Cl)C1CCC1 | C[C](Cl)C1CCC1 + [H] | 96.0 |
| methyl | CC(C)Cl | C[C](C)Cl + [H] | 96.2 |
| tert-butyl | CC(Cl)C(C)(C)C | C[C](Cl)C(C)(C)C + [H] | 96.2 |
| methylsulfonyl | CC(Cl)S(C)(=O)=O | C[C](Cl)S(C)(=O)=O + [H] | 96.3 |
| allyl | C=CCC(C)Cl | C=CC[C](C)Cl + [H] | 96.3 |
| 2-oxopropyl | CC(=O)CC(C)Cl | C[C](Cl)CC(C)=O + [H] | 96.3 |
| dimethylamino | CC(Cl)N(C)C | C[C](Cl)N(C)C + [H] | 96.5 |
| 2-hydroxyethyl | CC(Cl)CCO | C[C](Cl)CCO + [H] | 96.5 |
| ethyl | CCC(C)Cl | CC[C](C)Cl + [H] | 96.6 |
| fluoromethyl | CC(Cl)CF | C[C](Cl)CF + [H] | 96.9 |
| difluoromethyl | CC(Cl)C(F)F | C[C](Cl)C(F)F + [H] | 96.9 |
| methoxymethyl | COCC(C)Cl | COC[C](C)Cl + [H] | 97.0 |
| H | chloroethane (CCCl) | C[CH]Cl + [H] | 97.4 |
| hydroxymethyl | CC(Cl)CO | C[C](Cl)CO + [H] | 97.8 |
| fluoro | CC(F)Cl | C[C](F)Cl + [H] | 98.1 |
| acetoxy | CC(=O)OC(C)Cl | C[C](Cl)OC(C)=O + [H] | 99.3 |

| substituent | molecule | product | bond dissociation enthalpy (kcal/mol) |
| --- | --- | --- | --- |
| mercapto | O=C(O)CS(=O)(=O)NCS | O=C(O)CS(=O)(=O)[N]CS + [H] | 102.4 |
| tert-butyl | CC(C)(C)CNS(=O)(=O)CC(=O)O | CC(C)(C)C[N]S(=O)(=O)CC(=O)O + [H] | 102.9 |
| ethyl | CCCNS(=O)(=O)CC(=O)O | CCC[N]S(=O)(=O)CC(=O)O + [H] | 102.9 |
| methyl | CCNS(=O)(=O)CC(=O)O | CC[N]S(=O)(=O)CC(=O)O + [H] | 103.0 |
| isopropyl | CC(C)CNS(=O)(=O)CC(=O)O | CC(C)C[N]S(=O)(=O)CC(=O)O + [H] | 103.0 |
| amino | NCNS(=O)(=O)CC(=O)O | NC[N]S(=O)(=O)CC(=O)O + [H] | 103.3 |
| H | CNS(=O)(=O)CC(=O)O | C[N]S(=O)(=O)CC(=O)O + [H] | 103.5 |
| hydroxymethyl | O=C(O)CS(=O)(=O)NCCO | O=C(O)CS(=O)(=O)[N]CCO + [H] | 103.7 |
| dimethylamino | CN(C)CNS(=O)(=O)CC(=O)O | CN(C)C[N]S(=O)(=O)CC(=O)O + [H] | 103.7 |
| benzyl | O=C(O)CS(=O)(=O)NCCc1ccccc1 | O=C(O)CS(=O)(=O)[N]CCc1ccccc1 + [H] | 103.8 |
| cyclopropyl | O=C(O)CS(=O)(=O)NCC1CC1 | O=C(O)CS(=O)(=O)[N]CC1CC1 + [H] | 104.4 |
| methylthio | CSCNS(=O)(=O)CC(=O)O | CSC[N]S(=O)(=O)CC(=O)O + [H] | 104.4 |
| vinyl | C=CCNS(=O)(=O)CC(=O)O | C=CC[N]S(=O)(=O)CC(=O)O + [H] | 104.4 |
| aminomethyl | NCCNS(=O)(=O)CC(=O)O | NCC[N]S(=O)(=O)CC(=O)O + [H] | 104.8 |
| carbamoyl | NC(=O)CNS(=O)(=O)CC(=O)O | NC(=O)C[N]S(=O)(=O)CC(=O)O + [H] | 105.1 |
| phenyl | O=C(O)CS(=O)(=O)NCc1ccccc1 | O=C(O)CS(=O)(=O)[N]Cc1ccccc1 + [H] | 105.3 |
| acetyl | CC(=O)CNS(=O)(=O)CC(=O)O | CC(=O)C[N]S(=O)(=O)CC(=O)O + [H] | 105.5 |
| trifluoromethyl | O=C(O)CS(=O)(=O)NCC(F)(F)F | O=C(O)CS(=O)(=O)[N]CC(F)(F)F + [H] | 105.6 |
| carboxy | O=C(O)CNS(=O)(=O)CC(=O)O | O=C(O)C[N]S(=O)(=O)CC(=O)O + [H] | 106.0 |
| ethynyl | C#CCNS(=O)(=O)CC(=O)O | C#CC[N]S(=O)(=O)CC(=O)O + [H] | 106.1 |
| methylsulfonyl | CS(=O)(=O)CNS(=O)(=O)CC(=O)O | CS(=O)(=O)C[N]S(=O)(=O)CC(=O)O + [H] | 106.5 |
| methoxy | COCNS(=O)(=O)CC(=O)O | COC[N]S(=O)(=O)CC(=O)O + [H] | 106.6 |
| cyano | N#CCNS(=O)(=O)CC(=O)O | N#CC[N]S(=O)(=O)CC(=O)O + [H] | 107.0 |
| formyl | O=CCNS(=O)(=O)CC(=O)O | O=CC[N]S(=O)(=O)CC(=O)O + [H] | 107.5 |
| methoxycarbonyl | COC(=O)CNS(=O)(=O)CC(=O)O | COC(=O)C[N]S(=O)(=O)CC(=O)O + [H] | 107.8 |
| hydroxy | O=C(O)CS(=O)(=O)NCO | O=C(O)CS(=O)(=O)[N]CO + [H] | 108.1 |
| nitro | O=C(O)CS(=O)(=O)NC[N+](=O)[O-] | O=C(O)CS(=O)(=O)[N]C[N+](=O)[O-] + [H] | 109.0 |
| chloro | O=C(O)CS(=O)(=O)NCCl | O=C(O)CS(=O)(=O)[N]CCl + [H] | 109.1 |
| fluoro | O=C(O)CS(=O)(=O)NCF | O=C(O)CS(=O)(=O)[N]CF + [H] | 109.2 |
| bromo | O=C(O)CS(=O)(=O)NCBr | O=C(O)CS(=O)(=O)[N]CBr + [H] | 109.4 |
| acetoxy | CC(=O)OCNS(=O)(=O)CC(=O)O | CC(=O)OC[N]S(=O)(=O)CC(=O)O + [H] | 110.0 |
| acetamido | CC(=O)NCNS(=O)(=O)CC(=O)O | CC(=O)NC[N]S(=O)(=O)CC(=O)O + [H] | 110.7 |

## Deprotonation enthalpy

| substituent | molecule | product | deprotonation enthalpy (kcal/mol) |
| --- | --- | --- | --- |
| nitro | O=[N+]([O-])CCCBr | O=[N+]([O-])[CH-]CCBr | 346.8 |
| formyl | O=CCCCBr | O=C[CH-]CCBr | 354.5 |
| acetyl | CC(=O)CCCBr | CC(=O)[CH-]CCBr | 357.2 |
| methylsulfonyl | CS(=O)(=O)CCCBr | CS(=O)(=O)[CH-]CCBr | 358.4 |
| carboxy | O=C(O)CCCBr | O=C(O)[CH-]CCBr | 359.0 |
| methoxycarbonyl | COC(=O)CCCBr | COC(=O)[CH-]CCBr | 361.8 |
| cyano | N#CCCCBr | N#C[CH-]CCBr | 363.1 |
| carbamoyl | NC(=O)CCCBr | NC(=O)[CH-]CCBr | 364.9 |
| methylsulfinyl | CS(=O)CCCBr | CS(=O)[CH-]CCBr | 366.6 |